# Computed reaction enthalpies from bond strengths (isolated molecules, 298.15 K, bond dissociation enthalpies in kJ/mol, ±2 kJ/mol)

O=C(OCCc1ccccc1)C(O)[N+](=O)[O-] + ClCl → Cl + O=C(OCC(Cl)c1ccccc1)C(O)[N+](=O)[O-]: ΔH -111.0 kJ/mol
  broken: H-C in O=C(OCCc1ccccc1)C(O)[N+](=O)[O-] 380.4, Cl-Cl in ClCl 242.0
  formed: H-Cl in Cl 431.1, C-Cl in O=C(OCC(Cl)c1ccccc1)C(O)[N+](=O)[O-] 302.3

O=C(OCCl)C(O)C(F)(F)F + ClCl → Cl + O=C(OCCl)C(O)(Cl)C(F)(F)F: ΔH -108.4 kJ/mol
  broken: H-C in O=C(OCCl)C(O)C(F)(F)F 367.2, Cl-Cl in ClCl 242.0
  formed: H-Cl in Cl 431.1, C-Cl in O=C(OCCl)C(O)(Cl)C(F)(F)F 286.5

O=C(OCCl)C(O)Cl + CCl → COC(Cl)C(=O)OCCl + Cl: ΔH 23.1 kJ/mol
  broken: O-H in O=C(OCCl)C(O)Cl 469.0, C-Cl in CCl 349.7
  formed: O-C in COC(Cl)C(=O)OCCl 364.5, H-Cl in Cl 431.1

O=C(OCCl)C(O)O + Br → O=C(OCBr)C(O)O + Cl: ΔH -9.1 kJ/mol
  broken: C-Cl in O=C(OCCl)C(O)O 340.8, Br-H in Br 364.7
  formed: C-Br in O=C(OCBr)C(O)O 283.5, Cl-H in Cl 431.1